# Computed conformers of COC[P@@](C)Cc1nc2c(s1)[C@@H](N(C)[C@H]1CCCCNC1)S2 (isolated molecules, atoms numbered as in the SMILES, hydrogens last, ±0.4 kJ/mol)

{"conformer": "1", "shape": "C1-O2-C3-P4 -180°; O2-C3-P4-C5 -172°; C3-P4-C6-C7 -176°; P4-C6-C7-N8 84°; C10-C12-N13-C14 -179°", "delta_e_kj_per_mol": 0.0}
{"conformer": "2", "shape": "C1-O2-C3-P4 -169°; O2-C3-P4-C5 -32°; C3-P4-C6-C7 -35°; P4-C6-C7-N8 86°; C10-C12-N13-C14 48°", "delta_e_kj_per_mol": 2.6}
{"conformer": "3", "shape": "C1-O2-C3-P4 79°; O2-C3-P4-C5 77°; C3-P4-C6-C7 -39°; P4-C6-C7-N8 -75°; C10-C12-N13-C14 43°", "delta_e_kj_per_mol": 7.0}
{"conformer": "4", "shape": "C1-O2-C3-P4 -65°; O2-C3-P4-C5 102°; C3-P4-C6-C7 -174°; P4-C6-C7-N8 87°; C10-C12-N13-C14 -180°", "delta_e_kj_per_mol": 8.0}
{"conformer": "5", "shape": "C1-O2-C3-P4 -77°; O2-C3-P4-C5 -175°; C3-P4-C6-C7 177°; P4-C6-C7-N8 -93°; C10-C12-N13-C14 43°", "delta_e_kj_per_mol": 11.7}